# Vibrations (computed, gas phase, harmonic)

## CN(COC(F)(F)F)[C@@H]1Cc2cncnc2[C@@H](S)[C@H](C(N)=O)N1, C12H16F3N5O2S

Harmonic vibrations (cm^-1): 9, 19, 35, 40, 54, 60, 99, 109, 126, 140, 155, 176, 184, 193, 211, 219, 265, 279, 305, 327, 340, 357, 368, 385, 428, 442, 456, 466, 477, 518, 550, 575, 578, 603, 621, 627, 636, 653, 693, 699, 745, 763, 780, 809, 818, 858, 867, 914, 914, 950, 968, 974, 977, 991, 1008, 1058, 1073, 1095, 1113, 1140, 1152, 1168, 1176, 1178, 1194, 1211, 1224, 1239, 1250, 1258, 1264, 1277, 1291, 1308, 1318, 1327, 1342, 1359, 1373, 1388, 1395, 1435, 1438, 1442, 1467, 1477, 1490, 1496, 1498, 1524, 1528, 1603, 1623, 1627, 1766, 2684, 2950, 2954, 3037, 3044, 3081, 3081, 3104, 3113, 3147, 3154, 3160, 3194, 3486, 3562, 3714
Zero-point energy: 782.7 kJ/mol
Entropy at 298.15 K (vibrations below 60 cm^-1 counted as 60): 643.7 J/(mol K)
Rotational constants (GHz): 0.372, 0.153, 0.120

## C[C@@H](Oc1nnnn1C)C(C)(C)C, C8H16N4O

Harmonic vibrations (cm^-1): 18, 35, 49, 64, 120, 189, 198, 216, 224, 249, 262, 263, 288, 321, 345, 366, 387, 426, 468, 527, 550, 690, 703, 744, 745, 827, 878, 935, 953, 957, 964, 991, 1013, 1032, 1057, 1082, 1107, 1124, 1148, 1161, 1250, 1257, 1267, 1299, 1312, 1344, 1381, 1386, 1402, 1403, 1419, 1432, 1452, 1486, 1492, 1495, 1497, 1500, 1509, 1515, 1517, 1520, 1530, 1542, 1621, 3030, 3033, 3039, 3056, 3068, 3068, 3103, 3107, 3111, 3118, 3122, 3124, 3140, 3142, 3150, 3177
Zero-point energy: 652.5 kJ/mol
Entropy at 298.15 K (vibrations below 60 cm^-1 counted as 60): 497.1 J/(mol K)
Rotational constants (GHz): 1.583, 0.473, 0.428

## CC(C)(C)[C@@H](F)NC(=O)c1ccccc1, C12H16FNO

Harmonic vibrations (cm^-1): 24, 35, 60, 61, 106, 176, 208, 214, 220, 253, 260, 284, 305, 344, 365, 387, 409, 420, 466, 477, 537, 559, 612, 625, 673, 701, 722, 779, 812, 863, 870, 947, 954, 956, 963, 966, 996, 1011, 1014, 1018, 1046, 1055, 1064, 1100, 1120, 1176, 1189, 1202, 1244, 1269, 1288, 1314, 1330, 1353, 1380, 1390, 1403, 1406, 1434, 1482, 1488, 1494, 1496, 1511, 1516, 1525, 1531, 1549, 1630, 1653, 1754, 3030, 3033, 3037, 3100, 3107, 3111, 3119, 3121, 3122, 3132, 3178, 3188, 3199, 3208, 3216, 3640
Zero-point energy: 685.4 kJ/mol
Entropy at 298.15 K (vibrations below 60 cm^-1 counted as 60): 510.7 J/(mol K)
Rotational constants (GHz): 1.391, 0.290, 0.267

## C[C@@H]1CCC[C@@H](Br)C1, C7H13Br

Harmonic vibrations (cm^-1): 108, 126, 229, 234, 279, 310, 336, 429, 448, 478, 541, 676, 788, 865, 870, 873, 896, 976, 987, 997, 1059, 1085, 1117, 1127, 1136, 1176, 1223, 1251, 1288, 1298, 1320, 1343, 1360, 1384, 1393, 1394, 1410, 1415, 1473, 1481, 1493, 1503, 1505, 1507, 2998, 3002, 3012, 3026, 3033, 3042, 3070, 3083, 3089, 3096, 3100, 3110, 3115
Zero-point energy: 496.2 kJ/mol
Entropy at 298.15 K (vibrations below 60 cm^-1 counted as 60): 378.4 J/(mol K)
Rotational constants (GHz): 2.208, 0.917, 0.774

## O=C(c1ncccn1)[C@@H]1C[C@H]2CCCC[C@H]2C1, C14H18N2O

Harmonic vibrations (cm^-1): 15, 22, 42, 89, 140, 156, 172, 196, 245, 312, 330, 356, 367, 402, 411, 437, 468, 477, 592, 599, 634, 657, 695, 709, 781, 784, 816, 822, 836, 862, 870, 912, 914, 934, 946, 981, 1003, 1007, 1013, 1019, 1047, 1061, 1066, 1075, 1084, 1097, 1115, 1122, 1139, 1164, 1174, 1200, 1213, 1239, 1262, 1284, 1291, 1294, 1301, 1307, 1311, 1334, 1347, 1356, 1374, 1377, 1384, 1390, 1403, 1408, 1450, 1470, 1487, 1488, 1494, 1498, 1502, 1511, 1607, 1616, 1771, 3013, 3014, 3018, 3024, 3027, 3029, 3040, 3062, 3065, 3067, 3074, 3081, 3089, 3105, 3119, 3177, 3182, 3219
Zero-point energy: 792.8 kJ/mol
Entropy at 298.15 K (vibrations below 60 cm^-1 counted as 60): 496.8 J/(mol K)
Rotational constants (GHz): 1.329, 0.235, 0.212

## O=C(c1ncccn1)[C@H]1C[C@H]2CCCC[C@H]2C1, C14H18N2O

Harmonic vibrations (cm^-1): 7, 38, 41, 99, 132, 152, 182, 234, 269, 302, 320, 339, 362, 401, 412, 428, 472, 473, 586, 602, 634, 666, 692, 728, 764, 787, 815, 820, 834, 858, 869, 908, 919, 934, 961, 993, 1004, 1007, 1012, 1022, 1039, 1050, 1066, 1080, 1092, 1105, 1111, 1119, 1130, 1169, 1179, 1212, 1215, 1239, 1259, 1274, 1282, 1294, 1299, 1308, 1317, 1326, 1348, 1360, 1374, 1377, 1389, 1394, 1404, 1409, 1450, 1470, 1488, 1492, 1495, 1498, 1505, 1518, 1607, 1616, 1769, 3005, 3011, 3020, 3024, 3031, 3032, 3048, 3062, 3064, 3069, 3075, 3081, 3089, 3101, 3116, 3178, 3182, 3221
Zero-point energy: 793.2 kJ/mol
Entropy at 298.15 K (vibrations below 60 cm^-1 counted as 60): 494.7 J/(mol K)
Rotational constants (GHz): 1.323, 0.240, 0.232